# Conformers of COc1ccc(/N=C\C=C/NC(C)=O)cc1, calculated (gas phase, atoms numbered as in the SMILES, hydrogens last, from a machine-learned potential, ±0.1 kcal/mol)

{"conformer": "1", "shape": "C1-O2-C3-C4 1°; C5-C6-N7-C8 53°; N7-C8-C9-C10 37°; C9-C10-N11-C12 -178°; C10-N11-C12-C13 176°", "energy_above_the_lowest_kcal_per_mol": 0.00}
{"conformer": "2", "shape": "C1-O2-C3-C4 1°; C5-C6-N7-C8 131°; N7-C8-C9-C10 -37°; C9-C10-N11-C12 179°; C10-N11-C12-C13 -173°", "energy_above_the_lowest_kcal_per_mol": 0.15}
{"conformer": "3", "shape": "C1-O2-C3-C4 0°; C5-C6-N7-C8 128°; N7-C8-C9-C10 176°; C9-C10-N11-C12 178°; C10-N11-C12-C13 177°", "energy_above_the_lowest_kcal_per_mol": 1.03}